A relaxed molecule, calculated positions (Å). Atoms in the order of the SMILES, hydrogens last

34
C13H16F3NO
C 0.885 -2.348 2.430
C 0.523 -2.117 0.966
C 0.396 -3.476 0.266
C 1.640 -1.308 0.300
C -0.797 -1.379 0.829
C -1.224 -0.853 -0.517
C -0.763 0.563 -0.789
C -0.803 1.545 0.200
C -0.390 2.842 -0.076
C 0.064 3.170 -1.348
C 0.552 4.558 -1.630
F -0.125 5.478 -0.934
F 1.846 4.706 -1.304
F 0.442 4.877 -2.924
C 0.110 2.202 -2.343
C -0.301 0.907 -2.058
N -1.510 -1.264 1.884
O -2.720 -0.583 1.635
H 0.985 -1.402 2.961
H 0.128 -2.940 2.940
H 1.837 -2.877 2.480
H 0.149 -3.371 -0.790
H -0.372 -4.084 0.741
H 1.345 -4.009 0.332
H 2.584 -1.841 0.411
H 1.743 -0.326 0.763
H 1.462 -1.162 -0.766
H -2.312 -0.889 -0.572
H -0.831 -1.502 -1.297
H -1.166 1.295 1.187
H -0.429 3.598 0.695
H 0.462 2.457 -3.331
H -0.262 0.153 -2.834
H -3.148 -0.625 2.492

Bonds of each atom but hydrogen, with their lengths:
C1: C2 1.526, H19 1.089, H20 1.088, H21 1.090
C2: C1 1.526, C3 1.534, C4 1.532, C5 1.518
C3: C2 1.534, H22 1.090, H23 1.089, H24 1.090
C4: C2 1.532, H25 1.090, H26 1.091, H27 1.091
C5: C2 1.518, C6 1.507, N17 1.279
C6: C5 1.507, C7 1.514, H28 1.090, H29 1.088
C7: C6 1.514, C8 1.394, C16 1.394
C8: C7 1.394, C9 1.389, H30 1.081
C9: C8 1.389, C10 1.390, H31 1.081
C10: C9 1.390, C11 1.498, C15 1.389
C11: C10 1.498, F12 1.338, F13 1.343, F14 1.337
F12: C11 1.338
F13: C11 1.343
F14: C11 1.337
C15: C10 1.389, C16 1.388, H32 1.079
C16: C7 1.394, C15 1.388, H33 1.083
N17: C5 1.279, O18 1.411
O18: N17 1.411, H34 0.959

Double bond: C5=N17
Aromatic bonds: C7:C8, C7:C16, C8:C9, C9:C10, C10:C15, C15:C16

SMILES: CC(C)(C)/C(Cc1ccc(C(F)(F)F)cc1)=N/O